Enthalpies of isomers (computed, gas phase, 298.15 K, machine-learned potential, ±2 kJ/mol)

C12H15N:

isomer	relative enthalpy (kJ/mol)
NC/C=C/c1cccc(C2CC2)c1	35
Nc1cccc(/C=C/CC2CC2)c1	16
N/C=C\c1cccc(C2CCC2)c1	5
C=Cc1cccc(/C=C/CCN)c1	0

C9H10BrF2N:

isomer	relative enthalpy (kJ/mol)
FC(F)[C@H](Br)CCc1ccncc1	34
FC(F)CC[C@H](Br)c1ccncc1	32
Nc1ccc([C@H](Br)CC(F)F)cc1	0

C11H11N5O3:

isomer	relative enthalpy (kJ/mol)
C=C[C@H](Nc1cncc(N(O)C=O)c1)c1ncno1	255
O=C(NCCc1cnc([N+](=O)[O-])[nH]1)c1ccncc1	145
C[C@H]1CCc2ncnc(C(=O)Oc3nnno3)c2C1	105
N#Cc1ccc(Oc2noc(CN)n2)c(CCO)n1	102
CC(=O)c1nnc(CCO)c(Oc2ncccn2)n1	50
COc1nn(CC(=O)c2ccccn2)nc1C(N)=O	0